Heats of reaction, calculated (gas phase, 298.15 K, from a machine-learned potential, ±1.9 kJ/mol)

reaction	type	ΔH (kJ/mol)
C=CC#[N+][O-] + ethane, CC ⇌ C=C(C)C#[N+][O-] + methane, C	reverse of the exchange of groups with methane	-26
C=C(C#[N+][O-])CCl + hydrogen chloride, Cl ⇌ C=C(C)C#[N+][O-] + chlorine, ClCl	reverse of the chlorination of a saturated carbon	106
CC(C#[N+][O-])CBr ⇌ C=C(C)C#[N+][O-] + hydrogen bromide, Br	reverse of the addition of hydrogen bromide to the C=C bond	50
CC1(C#[N+][O-])CC=CCC1 ⇌ C=C(C)C#[N+][O-] + 1,3-butadiene, C=CC=C	reverse of the Diels-Alder reaction with 1,3-butadiene	158
propene, C=CC + CC#[N+][O-] ⇌ C=C(C)C#[N+][O-] + methane, C	reverse of the exchange of groups with methane	-27
CC(C)(Cl)C#[N+][O-] ⇌ C=C(C)C#[N+][O-] + hydrogen chloride, Cl	reverse of the addition of hydrogen chloride to the C=C bond	45
CC(C)C#[N+][O-] ⇌ C=C(C)C#[N+][O-] + hydrogen, [H][H]	reverse of the hydrogenation of the C=C bond	114
CC(Br)(C#[N+][O-])CBr ⇌ C=C(C)C#[N+][O-] + bromine, BrBr	reverse of the addition of bromine to the C=C bond	90
ethylene, C=C + CC#[N+][O-] ⇌ C=CC#[N+][O-] + methane, C	reverse of the exchange of groups with methane	-23
CC(O)C#[N+][O-] ⇌ C=CC#[N+][O-] + water, O	reverse of the addition of water to the C=C bond	32
CCC#[N+][O-] ⇌ C=CC#[N+][O-] + hydrogen, [H][H]	reverse of the hydrogenation of the C=C bond	123
CC(Br)C#[N+][O-] ⇌ C=CC#[N+][O-] + hydrogen bromide, Br	reverse of the addition of hydrogen bromide to the C=C bond	54
[O-][N+]#CCCBr ⇌ C=CC#[N+][O-] + hydrogen bromide, Br	reverse of the addition of hydrogen bromide to the C=C bond	58
C#[N+][O-] + propene, C=CC ⇌ C=CC#[N+][O-] + methane, C	reverse of the exchange of groups with methane	-32
[O-][N+]#CCCCl ⇌ C=CC#[N+][O-] + hydrogen chloride, Cl	reverse of the addition of hydrogen chloride to the C=C bond	49
[O-][N+]#CC(Br)CBr ⇌ C=CC#[N+][O-] + bromine, BrBr	reverse of the addition of bromine to the C=C bond	89